## Bond dissociation enthalpy by substituent (calculated, isolated molecules, 298.15 K, ±2 kJ/mol)

substituent: molecule; product; bond dissociation enthalpy (kJ/mol)
- fluoro: CC(C)CNC(=O)OCF; CC(C)CN[C]=O + [O]CF; 398
- methoxy: COCOC(=O)NCC(C)C; COC[O] + CC(C)CN[C]=O; 404
- bromo: CC(C)CNC(=O)OCBr; CC(C)CN[C]=O + [O]CBr; 405
- acetoxy: CC(=O)OCOC(=O)NCC(C)C; CC(=O)OC[O] + CC(C)CN[C]=O; 405
- chloro: CC(C)CNC(=O)OCCl; CC(C)CN[C]=O + [O]CCl; 405
- methylthio: CSCOC(=O)NCC(C)C; CSC[O] + CC(C)CN[C]=O; 406
- carbamoyl: CC(C)CNC(=O)OCC(N)=O; CC(C)CN[C]=O + NC(=O)C[O]; 410
- dimethylamino: CC(C)CNC(=O)OCN(C)C; CC(C)CN[C]=O + CN(C)C[O]; 413
- tert-butyl: CC(C)CNC(=O)OCC(C)(C)C; CC(C)CN[C]=O + CC(C)(C)C[O]; 413
- acetyl: CC(=O)COC(=O)NCC(C)C; CC(=O)C[O] + CC(C)CN[C]=O; 415
- aminomethyl: CC(C)CNC(=O)OCCN; CC(C)CN[C]=O + NCC[O]; 415
- cyclopropyl: CC(C)CNC(=O)OCC1CC1; CC(C)CN[C]=O + [O]CC1CC1; 415
- vinyl: C=CCOC(=O)NCC(C)C; C=CC[O] + CC(C)CN[C]=O; 415
- ethyl: CCCOC(=O)NCC(C)C; CCC[O] + CC(C)CN[C]=O; 415
- isopropyl: CC(C)CNC(=O)OCC(C)C; CC(C)CN[C]=O + CC(C)C[O]; 416
- H: COC(=O)NCC(C)C; C[O] + CC(C)CN[C]=O; 416
- mercapto: CC(C)CNC(=O)OCS; CC(C)CN[C]=O + [O]CS; 416
- methyl: CCOC(=O)NCC(C)C; CC[O] + CC(C)CN[C]=O; 416
- ethynyl: C#CCOC(=O)NCC(C)C; C#CC[O] + CC(C)CN[C]=O; 416
- hydroxy: CC(C)CNC(=O)OCO; CC(C)CN[C]=O + [O]CO; 416
- phenyl: CC(C)CNC(=O)OCc1ccccc1; CC(C)CN[C]=O + [O]Cc1ccccc1; 417
- benzyl: CC(C)CNC(=O)OCCc1ccccc1; CC(C)CN[C]=O + [O]CCc1ccccc1; 418
- hydroxymethyl: CC(C)CNC(=O)OCCO; CC(C)CN[C]=O + [O]CCO; 418
- trifluoromethyl: CC(C)CNC(=O)OCC(F)(F)F; CC(C)CN[C]=O + [O]CC(F)(F)F; 418
- methylsulfonyl: CC(C)CNC(=O)OCS(C)(=O)=O; CC(C)CN[C]=O + CS(=O)(=O)C[O]; 419
- formyl: CC(C)CNC(=O)OCC=O; CC(C)CN[C]=O + [O]CC=O; 419
- amino: CC(C)CNC(=O)OCN; CC(C)CN[C]=O + NC[O]; 419
- nitro: CC(C)CNC(=O)OC[N+](=O)[O-]; CC(C)CN[C]=O + [O]C[N+](=O)[O-]; 419
- cyano: CC(C)CNC(=O)OCC#N; CC(C)CN[C]=O + N#CC[O]; 420
- methoxycarbonyl: COC(=O)COC(=O)NCC(C)C; COC(=O)C[O] + CC(C)CN[C]=O; 423
- carboxy: CC(C)CNC(=O)OCC(=O)O; CC(C)CN[C]=O + [O]CC(=O)O; 423
- acetamido: CC(=O)NCOC(=O)NCC(C)C; CC(=O)NC[O] + CC(C)CN[C]=O; 424

- cyclopropyl: CC(=O)CNC(=O)c1cccc(C2CC2)c1; CC(=O)[CH]NC(=O)c1cccc(C2CC2)c1 + [H]; 334
- aminomethyl: CC(=O)CNC(=O)c1cccc(CN)c1; CC(=O)[CH]NC(=O)c1cccc(CN)c1 + [H]; 338
- tert-butyl: CC(=O)CNC(=O)c1cccc(C(C)(C)C)c1; CC(=O)[CH]NC(=O)c1cccc(C(C)(C)C)c1 + [H]; 339
- methyl: CC(=O)CNC(=O)c1cccc(C)c1; CC(=O)[CH]NC(=O)c1cccc(C)c1 + [H]; 339
- ethyl: CCc1cccc(C(=O)NCC(C)=O)c1; CCc1cccc(C(=O)N[CH]C(C)=O)c1 + [H]; 339
- isopropyl: CC(=O)CNC(=O)c1cccc(C(C)C)c1; CC(=O)[CH]NC(=O)c1cccc(C(C)C)c1 + [H]; 339
- methylthio: CSc1cccc(C(=O)NCC(C)=O)c1; CSc1cccc(C(=O)N[CH]C(C)=O)c1 + [H]; 339
- vinyl: C=Cc1cccc(C(=O)NCC(C)=O)c1; C=Cc1cccc(C(=O)N[CH]C(C)=O)c1 + [H]; 339
- acetamido: CC(=O)CNC(=O)c1cccc(NC(C)=O)c1; CC(=O)[CH]NC(=O)c1cccc(NC(C)=O)c1 + [H]; 340
- H: CC(=O)CNC(=O)c1ccccc1; CC(=O)[CH]NC(=O)c1ccccc1 + [H]; 340
- hydroxymethyl: CC(=O)CNC(=O)c1cccc(CO)c1; CC(=O)[CH]NC(=O)c1cccc(CO)c1 + [H]; 340
- acetoxy: CC(=O)CNC(=O)c1cccc(OC(C)=O)c1; CC(=O)[CH]NC(=O)c1cccc(OC(C)=O)c1 + [H]; 340
- methoxycarbonyl: COC(=O)c1cccc(C(=O)NCC(C)=O)c1; COC(=O)c1cccc(C(=O)N[CH]C(C)=O)c1 + [H]; 341
- acetyl: CC(=O)CNC(=O)c1cccc(C(C)=O)c1; CC(=O)[CH]NC(=O)c1cccc(C(C)=O)c1 + [H]; 341
- fluoro: CC(=O)CNC(=O)c1cccc(F)c1; CC(=O)[CH]NC(=O)c1cccc(F)c1 + [H]; 341
- trifluoromethyl: CC(=O)CNC(=O)c1cccc(C(F)(F)F)c1; CC(=O)[CH]NC(=O)c1cccc(C(F)(F)F)c1 + [H]; 342
- methylsulfonyl: CC(=O)CNC(=O)c1cccc(S(C)(=O)=O)c1; CC(=O)[CH]NC(=O)c1cccc(S(C)(=O)=O)c1 + [H]; 343
- nitro: CC(=O)CNC(=O)c1cccc([N+](=O)[O-])c1; CC(=O)[CH]NC(=O)c1cccc([N+](=O)[O-])c1 + [H]; 344

- benzyl: Cc1cccc(C(=O)CCc2ccccc2)c1; Cc1[c]c(C(=O)CCc2ccccc2)ccc1 + [H]; 465
- phenyl: Cc1cccc(C(=O)Cc2ccccc2)c1; Cc1[c]c(C(=O)Cc2ccccc2)ccc1 + [H]; 465
- tert-butyl: Cc1cccc(C(=O)CC(C)(C)C)c1; Cc1[c]c(C(=O)CC(C)(C)C)ccc1 + [H]; 465
- methylthio: CSCC(=O)c1cccc(C)c1; CSCC(=O)c1[c]c(C)ccc1 + [H]; 466
- mercapto: Cc1cccc(C(=O)CS)c1; Cc1[c]c(C(=O)CS)ccc1 + [H]; 466
- acetoxy: CC(=O)OCC(=O)c1cccc(C)c1; CC(=O)OCC(=O)c1[c]c(C)ccc1 + [H]; 466
- fluoro: Cc1cccc(C(=O)CF)c1; Cc1[c]c(C(=O)CF)ccc1 + [H]; 466
- vinyl: C=CCC(=O)c1cccc(C)c1; C=CCC(=O)c1[c]c(C)ccc1 + [H]; 467
- amino: Cc1cccc(C(=O)CN)c1; Cc1[c]c(C(=O)CN)ccc1 + [H]; 467
- cyclopropyl: Cc1cccc(C(=O)CC2CC2)c1; Cc1[c]c(C(=O)CC2CC2)ccc1 + [H]; 467
- isopropyl: Cc1cccc(C(=O)CC(C)C)c1; Cc1[c]c(C(=O)CC(C)C)ccc1 + [H]; 467
- dimethylamino: Cc1cccc(C(=O)CN(C)C)c1; Cc1[c]c(C(=O)CN(C)C)ccc1 + [H]; 467
- methoxy: COCC(=O)c1cccc(C)c1; COCC(=O)c1[c]c(C)ccc1 + [H]; 467
- trifluoromethyl: Cc1cccc(C(=O)CC(F)(F)F)c1; Cc1[c]c(C(=O)CC(F)(F)F)ccc1 + [H]; 467
- methyl: CCC(=O)c1cccc(C)c1; CCC(=O)c1[c]c(C)ccc1 + [H]; 467
- cyano: Cc1cccc(C(=O)CC#N)c1; Cc1[c]c(C(=O)CC#N)ccc1 + [H]; 467
- ethyl: CCCC(=O)c1cccc(C)c1; CCCC(=O)c1[c]c(C)ccc1 + [H]; 467
- nitro: Cc1cccc(C(=O)C[N+](=O)[O-])c1; Cc1[c]c(C(=O)C[N+](=O)[O-])ccc1 + [H]; 467
- aminomethyl: Cc1cccc(C(=O)CCN)c1; Cc1[c]c(C(=O)CCN)ccc1 + [H]; 467
- carbamoyl: Cc1cccc(C(=O)CC(N)=O)c1; Cc1[c]c(C(=O)CC(N)=O)ccc1 + [H]; 468
- H: CC(=O)c1cccc(C)c1; CC(=O)c1[c]c(C)ccc1 + [H]; 468
- bromo: Cc1cccc(C(=O)CBr)c1; Cc1[c]c(C(=O)CBr)ccc1 + [H]; 468
- hydroxymethyl: Cc1cccc(C(=O)CCO)c1; Cc1[c]c(C(=O)CCO)ccc1 + [H]; 468
- methylsulfonyl: Cc1cccc(C(=O)CS(C)(=O)=O)c1; Cc1[c]c(C(=O)CS(C)(=O)=O)ccc1 + [H]; 468
- methoxycarbonyl: COC(=O)CC(=O)c1cccc(C)c1; COC(=O)CC(=O)c1[c]c(C)ccc1 + [H]; 468
- chloro: Cc1cccc(C(=O)CCl)c1; Cc1[c]c(C(=O)CCl)ccc1 + [H]; 468
- carboxy: Cc1cccc(C(=O)CC(=O)O)c1; Cc1[c]c(C(=O)CC(=O)O)ccc1 + [H]; 468
- ethynyl: C#CCC(=O)c1cccc(C)c1; C#CCC(=O)c1[c]c(C)ccc1 + [H]; 468
- hydroxy: Cc1cccc(C(=O)CO)c1; Cc1[c]c(C(=O)CO)ccc1 + [H]; 468
- formyl: Cc1cccc(C(=O)CC=O)c1; Cc1[c]c(C(=O)CC=O)ccc1 + [H]; 469
- acetamido: CC(=O)NCC(=O)c1cccc(C)c1; CC(=O)NCC(=O)c1[c]c(C)ccc1 + [H]; 469
- acetyl: CC(=O)CC(=O)c1cccc(C)c1; CC(=O)CC(=O)c1[c]c(C)ccc1 + [H]; 470